## Proton affinities, calculated (gas phase, 298.15 K, machine-learned potential, ±2 kJ/mol)

### CC(=O)NCOc1cccc([N+](=O)[O-])c1

ion formed: atom | proton affinity (kJ/mol)
CC(=[OH+])NCOc1cccc([N+](=O)[O-])c1: O | 868.8

### OCC(O)CCF

OCC([OH2+])CCF: O | 838.8
OC(C[OH2+])CCF: O | 834.2

### O=C(O)CNC(=O)NCCc1ccccc1

O=C(O)CNC(=[OH+])NCCc1ccccc1: O | 944.6

### C=CCC(C=O)CS(C)=O

C=CCC(C=O)CS(C)=[OH+]: O | 920.3

### Cc1ccc(C(Cl)CCN(C)C)cc1

Cc1ccc(C(Cl)CC[NH+](C)C)cc1: N | 981.8